## Computed reaction energies (isolated molecules, 298.15 K, ±0.5 kcal/mol)

{"reaction": "CCCC=CCF + C -> C=CCCC + CCF", "reaction_enthalpy_kcal_per_mol": 3.3}
{"reaction": "CCCC=CCF + [H][H] -> CCCCCCF", "reaction_enthalpy_kcal_per_mol": -29.2}
{"reaction": "CCCC=CCN + BrBr -> CCCC(Br)C(Br)CN", "reaction_enthalpy_kcal_per_mol": -30.0}
{"reaction": "CCCC=CCN + O -> CCCC(O)CCN", "reaction_enthalpy_kcal_per_mol": -13.5}
{"reaction": "CCCC=CCc1ccccc1 + Br -> CCCC(Br)CCc1ccccc1", "reaction_enthalpy_kcal_per_mol": -18.3}
{"reaction": "CCCC=CCc1ccccc1 + Br -> CCCCC(Br)Cc1ccccc1", "reaction_enthalpy_kcal_per_mol": -17.8}
{"reaction": "CCCC=CF + O -> CCCC(O)CF", "reaction_enthalpy_kcal_per_mol": -11.3}
{"reaction": "CCCC=CF + O -> CCCCC(O)F", "reaction_enthalpy_kcal_per_mol": -19.2}
{"reaction": "CCCC=CN + ClCl -> CCC(Cl)C=CN + Cl", "reaction_enthalpy_kcal_per_mol": -32.1}
{"reaction": "CCCC=CN + Br -> CCCCC(N)Br", "reaction_enthalpy_kcal_per_mol": -18.2}
{"reaction": "CCCC=CN[N+](=O)[O-] + C -> C=CN[N+](=O)[O-] + CCCC", "reaction_enthalpy_kcal_per_mol": 4.8}
{"reaction": "CCCC=CN[N+](=O)[O-] + ClCl -> CC(Cl)CC=CN[N+](=O)[O-] + Cl", "reaction_enthalpy_kcal_per_mol": -32.9}
{"reaction": "CCCC=CO[N+](=O)[O-] + [H][H] -> CCCCCO[N+](=O)[O-]", "reaction_enthalpy_kcal_per_mol": -30.2}
{"reaction": "CCCC=CO[N+](=O)[O-] + Cl -> CCCC(Cl)CO[N+](=O)[O-]", "reaction_enthalpy_kcal_per_mol": -15.4}
{"reaction": "CCCC=CSC + Cl -> CCCC(Cl)CSC", "reaction_enthalpy_kcal_per_mol": -15.0}
{"reaction": "CCCC=CSC + C=CC=C -> CCCC1CC=CCC1SC", "reaction_enthalpy_kcal_per_mol": -37.6}